Electron affinities of radicals, computed (isolated molecules, 298.15 K, machine-learned potential, ±0.018 eV)

radical: anion, electron affinity (eV)
C[N]C(=O)CCOC: C[N-]C(=O)CCOC, 2.731
CNC(=O)[CH]COC: CNC(=O)[CH-]COC, 1.742
C[N]C(=O)CN: C[N-]C(=O)CN, 2.734
CNC(=O)[CH]N: CNC(=O)[CH-]N, 0.806
CNC(=O)C[NH]: CNC(=O)C[NH-], 1.425